Computed positions (Å) and forces (eV/Å, ±0.009), distorted molecules. Atoms in the order of the SMILES, hydrogens last

## O=C/C=C/C=C\C=C/C(F)(F)F

Energy above the relaxed shape: 8.357 eV

O1: at (-2.564, 4.493, -0.526); force (-1.837, 2.588, 2.634)
C2: at (-1.800, 3.557, -0.510); force (-1.284, 2.054, -7.118)
C3: at (-1.966, 2.406, 0.199); force (2.614, -0.932, 3.904)
C4: at (-0.891, 1.510, 0.108); force (-2.438, 4.380, -4.913)
C5: at (-0.813, 0.457, 0.863); force (1.862, -7.729, 7.111)
C6: at (0.072, -0.757, 0.777); force (-6.129, 3.152, 4.121)
C7: at (0.667, -0.858, -0.434); force (1.722, 2.356, -1.741)
C8: at (1.513, -1.832, -0.564); force (5.366, -3.311, -8.395)
C9: at (1.975, -3.144, -0.201); force (1.425, 6.670, 13.604)
F10: at (1.345, -3.083, 1.137); force (-0.936, 0.515, 2.588)
F11: at (1.460, -4.159, -0.456); force (-1.802, -8.540, -6.500)
F12: at (3.272, -3.257, 0.465); force (-0.814, 0.020, -4.038)
H13: at (-1.476, 3.639, -1.595); force (2.196, -1.589, 0.946)
H14: at (-2.433, 2.727, 1.144); force (-0.467, -1.352, -0.138)
H15: at (-0.409, 1.673, -0.888); force (0.240, -0.545, 1.081)
H16: at (-1.383, 0.487, 1.895); force (0.855, 0.068, -2.259)
H17: at (-0.054, -1.647, 1.650); force (0.701, 2.852, -2.956)
H18: at (0.823, 0.035, -1.255); force (-1.081, -2.418, 2.351)
H19: at (1.983, -1.937, -1.584); force (-0.192, 1.761, -0.282)

## CSC(=O)CC(F)(F)F

Energy above the relaxed shape: 11.374 eV

C1: at (1.293, -1.464, -1.595); force (-3.126, -13.214, -17.050)
S2: at (1.433, -0.584, -0.448); force (2.020, 7.472, 12.527)
C3: at (-0.261, -0.605, 0.211); force (9.935, 5.882, 5.320)
O4: at (-1.078, -0.816, -0.497); force (-8.980, -3.305, -5.481)
C5: at (-0.258, 0.408, 1.451); force (-21.205, -5.800, -13.555)
C6: at (-0.854, 1.733, 1.111); force (-0.588, -12.244, -19.331)
F7: at (-1.060, 2.341, 1.955); force (-2.259, 15.188, 23.360)
F8: at (-2.151, 1.836, 0.506); force (-2.291, -3.409, -0.954)
F9: at (-0.322, 2.402, 0.145); force (4.912, 1.277, -2.451)
H10: at (2.276, -1.888, -2.190); force (-2.297, 1.584, 1.532)
H11: at (0.440, -1.290, -2.424); force (2.123, 1.401, 0.939)
H12: at (0.617, -2.597, -1.758); force (1.971, 1.831, 2.262)
H13: at (0.414, 0.523, 1.870); force (20.359, 2.903, 11.834)
H14: at (-0.973, -0.155, 2.020); force (-0.573, 0.434, 1.048)

## CSC/C=C\Oc1ccccc1

Energy above the relaxed shape: 0.153 eV

C1: at (1.096, 2.264, 1.291); force (-0.028, 0.001, -0.015)
S2: at (1.421, 3.565, 0.092); force (0.006, 0.000, 0.004)
C3: at (0.565, 2.849, -1.341); force (0.006, -0.008, -0.018)
C4: at (1.210, 1.589, -1.808); force (-0.068, 0.021, 0.053)
C5: at (0.709, 0.372, -1.606); force (-1.622, 3.180, 1.064)
O6: at (-0.524, 0.196, -1.033); force (-0.100, 0.025, 0.076)
C7: at (-0.702, -0.925, -0.262); force (-0.007, 0.001, -0.029)
C8: at (0.346, -1.581, 0.374); force (0.011, 0.020, -0.016)
C9: at (0.070, -2.699, 1.159); force (0.010, -0.003, 0.003)
C10: at (-1.233, -3.150, 1.316); force (-0.005, -0.026, 0.016)
C11: at (-2.273, -2.475, 0.681); force (-0.033, 0.015, -0.014)
C12: at (-2.014, -1.365, -0.110); force (0.015, -0.024, 0.022)
H13: at (1.534, 1.323, 0.968); force (0.005, -0.006, -0.002)
H14: at (1.560, 2.572, 2.225); force (0.005, 0.003, 0.014)
H15: at (0.026, 2.138, 1.444); force (0.012, 0.007, 0.001)
H16: at (-0.479, 2.685, -1.081); force (0.008, -0.003, -0.003)
H17: at (0.614, 3.619, -2.109); force (-0.008, 0.005, 0.004)
H18: at (2.165, 1.657, -2.310); force (0.012, 0.003, -0.008)
H19: at (1.166, -0.462, -1.902); force (1.771, -3.241, -1.137)
H20: at (1.359, -1.219, 0.275); force (-0.008, -0.007, -0.001)
H21: at (0.884, -3.210, 1.653); force (-0.004, 0.007, -0.002)
H22: at (-1.440, -4.016, 1.928); force (0.005, 0.014, -0.008)
H23: at (-3.292, -2.818, 0.798); force (0.023, 0.008, -0.002)
H24: at (-2.806, -0.835, -0.616); force (-0.006, 0.010, -0.002)

## CC(=O)N/C=C(/C)[C@@H]1CO1

Energy above the relaxed shape: 1.380 eV

C1: at (1.034, -3.018, 1.463); force (-0.075, 0.082, -0.028)
C2: at (1.467, -1.914, 0.531); force (0.664, 0.106, -0.294)
O3: at (2.594, -1.847, 0.080); force (-0.168, -0.020, 0.064)
N4: at (0.501, -0.986, 0.250); force (-2.872, -1.345, 1.868)
C5: at (0.552, 0.106, -0.494); force (11.542, -2.515, -2.021)
C6: at (-0.132, 1.052, -0.914); force (-5.254, 4.102, -1.074)
C7: at (0.263, 2.189, -1.810); force (0.240, -0.182, 0.054)
C8: at (-1.547, 1.088, -0.474); force (-0.748, 0.720, -0.198)
C9: at (-1.928, 1.517, 0.878); force (-0.091, 0.077, -0.065)
O10: at (-2.004, 0.137, 0.500); force (0.143, -0.080, -0.046)
H11: at (1.516, -2.864, 2.427); force (0.004, 0.008, -0.008)
H12: at (1.382, -3.965, 1.062); force (0.013, 0.008, -0.015)
H13: at (-0.044, -3.052, 1.607); force (0.013, 0.004, -0.002)
H14: at (-0.420, -1.068, 0.650); force (-0.040, -0.731, 0.490)
H15: at (1.777, 0.151, -0.914); force (-3.304, -0.052, 1.093)
H16: at (-0.343, 2.202, -2.719); force (-0.012, -0.043, 0.045)
H17: at (1.307, 2.108, -2.101); force (0.028, -0.037, 0.017)
H18: at (0.120, 3.152, -1.314); force (-0.012, -0.063, 0.026)
H19: at (-2.271, 1.270, -1.263); force (-0.092, -0.018, 0.052)
H20: at (-2.887, 1.989, 1.045); force (0.012, -0.024, 0.029)
H21: at (-1.140, 1.748, 1.582); force (0.010, 0.003, 0.013)

## CC(=O)O[C@@H](N)Cc1ccc(C)cc1

Energy above the relaxed shape: 2.304 eV

C1: at (2.174, 3.250, 1.152); force (1.000, 0.840, -0.605)
C2: at (0.662, 3.229, 0.682); force (9.682, -1.917, 4.141)
O3: at (0.185, 4.182, 0.308); force (-4.903, 5.758, -3.166)
O4: at (0.320, 2.047, 0.912); force (-5.062, -3.229, -1.019)
C5: at (-1.159, 1.939, 0.421); force (0.464, -3.219, -0.390)
N6: at (-1.337, 1.997, -0.982); force (-1.334, 1.367, 2.320)
C7: at (-1.655, 0.619, 1.016); force (3.718, -1.903, 0.034)
C8: at (-0.984, -0.715, 0.389); force (-0.130, 2.790, 1.010)
C9: at (0.275, -1.206, 0.873); force (-2.340, 4.478, 2.434)
C10: at (0.860, -2.213, 0.281); force (0.803, -2.210, -2.077)
C11: at (0.234, -2.857, -0.824); force (1.139, -1.414, -0.138)
C12: at (0.901, -4.118, -1.411); force (0.617, 5.235, -2.359)
C13: at (-0.938, -2.388, -1.332); force (-1.728, 1.168, 0.197)
C14: at (-1.564, -1.225, -0.733); force (0.723, -2.247, -0.435)
H15: at (2.785, 2.692, 0.409); force (-0.416, 0.386, 0.280)
H16: at (2.598, 4.294, 1.218); force (-0.665, -1.074, -0.129)
H17: at (2.369, 2.730, 2.097); force (-0.430, 0.159, -0.124)
H18: at (-1.705, 2.686, 0.874); force (-0.646, 1.937, 0.969)
H19: at (-0.833, 1.311, -1.400); force (1.620, -2.481, -1.697)
H20: at (-1.085, 2.881, -1.335); force (0.232, 1.082, -0.461)
H21: at (-1.443, 0.633, 2.093); force (-0.081, 0.019, -0.239)
H22: at (-2.662, 0.474, 0.876); force (-2.470, 0.185, -0.369)
H23: at (0.674, -0.579, 1.736); force (-0.132, -1.284, -1.214)
H24: at (1.842, -2.502, 0.551); force (0.702, -0.519, 0.367)
H25: at (1.881, -3.815, -1.847); force (-0.448, -0.091, 0.344)
H26: at (0.355, -4.438, -2.244); force (-1.000, -0.976, -0.888)
H27: at (1.109, -4.788, -0.718); force (0.520, -3.331, 3.055)
H28: at (-1.498, -2.899, -2.130); force (0.620, 0.189, 0.300)
H29: at (-2.532, -0.911, -1.082); force (-0.055, 0.304, -0.137)

## C=C[C@@H](CCO)C[C@H](O)C=C

Energy above the relaxed shape: 0.354 eV

C1: at (-0.432, 0.298, -2.325); force (-0.021, -0.015, -0.047)
C2: at (0.216, 0.785, -1.269); force (0.029, 0.024, 0.045)
C3: at (0.518, 0.020, -0.014); force (-0.038, -0.134, -0.012)
C4: at (2.029, -0.100, 0.207); force (-2.277, -5.329, -0.301)
C5: at (2.737, -0.881, -0.884); force (-0.089, -0.156, 0.003)
O6: at (4.114, -1.082, -0.594); force (0.020, 0.014, 0.010)
C7: at (-0.124, 0.690, 1.203); force (-0.021, 0.010, -0.020)
C8: at (-1.641, 0.746, 1.153); force (0.000, 0.005, 0.017)
O9: at (-2.037, 1.494, 2.304); force (0.014, 0.007, 0.013)
C10: at (-2.265, -0.615, 1.177); force (0.016, -0.001, -0.012)
C11: at (-3.087, -1.066, 0.232); force (-0.007, 0.009, -0.005)
H12: at (-0.795, -0.723, -2.337); force (0.007, 0.022, 0.005)
H13: at (-0.614, 0.902, -3.204); force (-0.001, -0.009, 0.013)
H14: at (0.564, 1.816, -1.287); force (-0.008, -0.010, -0.011)
H15: at (0.103, -0.987, -0.120); force (-0.028, 0.008, -0.008)
H16: at (2.409, 0.784, 0.269); force (2.416, 5.642, 0.368)
H17: at (2.217, -0.595, 1.163); force (-0.052, -0.099, -0.031)
H18: at (2.612, -0.392, -1.852); force (0.004, 0.015, -0.004)
H19: at (2.307, -1.879, -0.964); force (0.022, 0.010, -0.025)
H20: at (4.538, -0.223, -0.555); force (0.015, 0.000, -0.010)
H21: at (0.169, 0.160, 2.112); force (0.004, -0.003, 0.008)
H22: at (0.245, 1.714, 1.297); force (0.003, 0.006, 0.012)
H23: at (-1.959, 1.264, 0.243); force (0.001, -0.002, -0.011)
H24: at (-2.996, 1.491, 2.340); force (-0.012, -0.003, -0.006)
H25: at (-2.017, -1.233, 2.035); force (0.000, 0.002, 0.005)
H26: at (-3.525, -2.052, 0.284); force (-0.006, -0.012, 0.004)
H27: at (-3.336, -0.454, -0.625); force (0.004, -0.001, -0.001)